**Electron affinities of radicals, computed (isolated molecules, 298.15 K, ±0.4 kcal/mol)**

| radical | anion | electron affinity (kcal/mol) |
| --- | --- | --- |
| [O]c1cscc1Br | [O-]c1cscc1Br | 54.9 |